Reaction thermochemistry (computed, gas phase, 298.15 K, ±0.8 kcal/mol)

reaction	type	reaction enthalpy (kcal/mol)	Gibbs energy of reaction (kcal/mol)	log10 K
C=CC(OCC=CS(C)=O)C(=C)C + Br (hydrogen bromide) = C=CC(OCCC(Br)S(C)=O)C(=C)C	addition of hydrogen bromide to the C=C bond	-14.8	-2.9	2.1
C=CC(OCC=CS(C)=O)C(=C)C + Cl (hydrogen chloride) = C=C(C)C(OCC=CS(C)=O)C(C)Cl	addition of hydrogen chloride to the C=C bond	-14.1	-2.8	2.1
C=CC(OCC=CS(C)=O)C(=C)C + O (water) = C=CC(OCC(O)CS(C)=O)C(=C)C	addition of water to the C=C bond	-14.0	-2.0	1.5
C=CC(OCC=CS(C)=O)C(=C)C + C (methane) = C=CC(OC)C(=C)C + CC=CS(C)=O	exchange of groups with methane	5.2	2.3	-1.7